Computed bond strengths (isolated molecules, 298.15 K, from a machine-learned potential, ±0.5 kcal/mol)

C#CCOC(=O)CCl

bond	radicals formed	bond dissociation enthalpy (kcal/mol)
C-H	[C]#CCOC(=O)CCl + [H]	133.9
C-C	[C]#C + [CH2]OC(=O)CCl	121.3
C-O	C#CC[O] + O=[C]CCl	98.1
C-H	C#CCOC(=O)[CH]Cl + [H]	91.5
C-C	C#CCO[C]=O + [CH2]Cl	87.9
C-H	C#C[CH]OC(=O)CCl + [H]	87.9
C-Cl	C#CCOC([CH2])=O + [Cl]	76.0
C-O	C#C[CH2] + [O]C(=O)CCl	75.1

CC(C)(C)c1cccc(C(=O)CC(F)(F)F)c1

bond	radicals formed	bond dissociation enthalpy (kcal/mol)
C-F	CC(C)(C)c1cccc(C(=O)C[C](F)F)c1 + [F]	126.6
C-H	CC(C)(C)c1c[c]cc(C(=O)CC(F)(F)F)c1 + [H]	112.8
C-H	CC(C)(C)c1cc[c]c(C(=O)CC(F)(F)F)c1 + [H]	111.9
C-H	CC(C)(C)c1[c]ccc(C(=O)CC(F)(F)F)c1 + [H]	111.6
C-H	CC(C)(C)c1[c]c(C(=O)CC(F)(F)F)ccc1 + [H]	110.4
C-H	[CH2]C(C)(C)c1cccc(C(=O)CC(F)(F)F)c1 + [H]	102.3
C-C	C[C](C)C + O=C(CC(F)(F)F)c1c[c]ccc1	99.2
C-C	CC(C)(C)c1c[c]ccc1 + O=[C]CC(F)(F)F	98.6
C-H	CC(C)(C)c1cccc(C(=O)[CH]C(F)(F)F)c1 + [H]	98.4
C-C	[CH2]C(=O)c1cccc(C(C)(C)C)c1 + F[C](F)F	92.2
C-C	CC(C)(C)c1cccc([C]=O)c1 + [CH2]C(F)(F)F	83.4
C-C	[CH3] + C[C](C)c1cccc(C(=O)CC(F)(F)F)c1	76.2

COC(=O)c1nnn[nH]1

bond	radicals formed	bond dissociation enthalpy (kcal/mol)
N-H	COC(=O)C1=NN=N[N]1 + [H]	115.2
C-C	CO[C]=O + [c]1nnn[nH]1	112.4
C-O	C[O] + O=[C]c1nnn[nH]1	103.5
C-H	[CH2]OC(=O)c1nnn[nH]1 + [H]	100.1
C-O	[CH3] + [O]C(=O)c1nnn[nH]1	92.5